Calculated electron affinities of radicals (isolated molecules, 298.15 K, from a machine-learned potential, ±0.019 eV)

radical: anion, electron affinity (eV)
CP(C)C(Br)C[O]: CP(C)C(Br)C[O-], 2.579
[CH2]C(=O)CC(Br)SC: [CH2-]C(=O)CC(Br)SC, 2.301
N#C[C](Br)CO: N#C[C-](Br)CO, 2.298
N#CC(Br)C[O]: N#CC(Br)C[O-], 2.971
[NH]C(=O)C(Br)CO: [NH-]C(=O)C(Br)CO, 3.609
NC(=O)[C](Br)CO: NC(=O)[C-](Br)CO, 2.102
NC(=O)C(Br)C[O]: NC(=O)C(Br)C[O-], 3.152
NCC[C](Br)C(=O)O: NCC[C-](Br)C(=O)O, 2.042
NCCC(Br)C([O])=O: NCCC(Br)C(=O)[O-], 3.996